Calculated reaction energies (isolated molecules, 298.15 K, from a machine-learned potential, ±0.6 kcal/mol)

reaction: type | heat of reaction (kcal/mol) | Gibbs energy of reaction (kcal/mol)
N#CC=CC1CO1 + C=CC=C -> N#CC1CC=CCC1C1CO1: Diels-Alder reaction with 1,3-butadiene | -39.8 | -24.9
N#CC=CC1CO1 + C -> C=CC#N + CC1CO1: exchange of groups with methane | 5.0 | 3.3
CCNC(=O)NC1CC1 + C -> CC + CNC(=O)NC1CC1: exchange of groups with methane | 4.8 | 3.5
CCNC(=O)NC1CC1 + [H][H] -> CCCNC(=O)NCC: opening of the three-membered ring with hydrogen | -35.7 | -28.2
COc1cc(Br)on1 + ClCl -> COc1noc(Br)c1Cl + Cl: chlorination of the aromatic ring | -23.6 | -23.3
COc1cc(Br)on1 + ClCl -> ClCOc1cc(Br)on1 + Cl: chlorination of a saturated carbon | -27.7 | -27.1